# Bonds broken and formed, calculated (isolated molecules, 298.15 K, bond dissociation enthalpies in kcal/mol, ±0.6 kcal/mol)

CC(=O)CC(=O)c1cccc(OC(C)=O)c1 + hydrogen bromide (Br) -> bromomethane (CBr) + CC(=O)Oc1cccc(C(=O)CC=O)c1
Broken: C-C in CC(=O)CC(=O)c1cccc(OC(C)=O)c1 86.0, Br-H in hydrogen bromide (Br) 87.2
Formed: C-Br in bromomethane (CBr) 70.2, C-H in CC(=O)Oc1cccc(C(=O)CC=O)c1 89.7
ΔH = 173.2 - 159.9 = 13.3 kcal/mol